**Conformers, computed (isolated molecules, atoms numbered as in the SMILES, hydrogens last, from a machine-learned potential, ±0.1 kcal/mol)**

C[C@@H](O)[C@@H](O)c1ccncc1

conformer	shape	relative energy (kcal/mol)
1	C1-C2-O3-H16 -43°; C1-C2-C4-O5 -62°; C2-C4-O5-H18 -48°; C2-C4-C6-C7 72°; hydrogen bond O5-H···O3 2.21 Å	0.00
2	C1-C2-O3-H16 70°; C1-C2-C4-O5 -62°; C2-C4-O5-H18 -163°; C2-C4-C6-C7 78°	0.60
3	C1-C2-O3-H16 52°; C1-C2-C4-O5 180°; C2-C4-O5-H18 34°; C2-C4-C6-C7 90°; hydrogen bond O5-H···O3 2.17 Å	0.65
4	C1-C2-O3-H16 -173°; C1-C2-C4-O5 63°; C2-C4-O5-H18 180°; C2-C4-C6-C7 96°	1.15
5	C1-C2-O3-H16 -65°; C1-C2-C4-O5 -179°; C2-C4-O5-H18 40°; C2-C4-C6-C7 98°; hydrogen bond O5-H···O3 2.14 Å	1.87

C[C@@H](O)[C@H](O)c1ccncc1

conformer	shape	relative energy (kcal/mol)
1	C1-C2-O3-H16 171°; C1-C2-C4-O5 -176°; C2-C4-O5-H18 174°; C2-C4-C6-C7 77°; hydrogen bond O3-H···O5 2.19 Å	0.00
2	C1-C2-O3-H16 -171°; C1-C2-C4-O5 -64°; C2-C4-O5-H18 -35°; C2-C4-C6-C7 -71°; hydrogen bond O5-H···O3 2.20 Å	0.56
3	C1-C2-O3-H16 -67°; C1-C2-C4-O5 -176°; C2-C4-O5-H18 45°; C2-C4-C6-C7 -96°; hydrogen bond O5-H···O3 2.13 Å	0.58
4	C1-C2-O3-H16 -46°; C1-C2-C4-O5 68°; C2-C4-O5-H18 175°; C2-C4-C6-C7 97°	2.52

CC[C@@H](O)[C@@H](O)C(F)(F)F

conformer	shape	relative energy (kcal/mol)
1	C1-C2-C3-O4 64°; C2-C3-O4-H17 55°; C2-C3-C5-O6 -174°; C3-C5-O6-H19 33°; C3-C5-C7-F8 -170°; hydrogen bond O6-H···O4 2.09 Å	0.00
2	C1-C2-C3-O4 172°; C2-C3-O4-H17 55°; C2-C3-C5-O6 -176°; C3-C5-O6-H19 34°; C3-C5-C7-F8 -170°; hydrogen bond O6-H···O4 2.09 Å	0.25
3	C1-C2-C3-O4 57°; C2-C3-O4-H17 67°; C2-C3-C5-O6 -59°; C3-C5-O6-H19 -164°; C3-C5-C7-F8 55°	0.98
4	C1-C2-C3-O4 58°; C2-C3-O4-H17 77°; C2-C3-C5-O6 -65°; C3-C5-O6-H19 74°; C3-C5-C7-F8 163°	1.22
5	C1-C2-C3-O4 174°; C2-C3-O4-H17 173°; C2-C3-C5-O6 -177°; C3-C5-O6-H19 -179°; C3-C5-C7-F8 -52°; hydrogen bond O4-H···O6 2.21 Å	1.65

CC[C@@H](O)[C@H](O)C(F)(F)F

conformer	shape	relative energy (kcal/mol)
1	C1-C2-C3-O4 62°; C2-C3-O4-H17 -165°; C2-C3-C5-O6 -75°; C3-C5-O6-H19 -31°; C3-C5-C7-F8 57°; hydrogen bond O6-H···O4 2.09 Å	0.00
2	C1-C2-C3-O4 174°; C2-C3-O4-H17 -167°; C2-C3-C5-O6 -73°; C3-C5-O6-H19 -32°; C3-C5-C7-F8 -62°; hydrogen bond O6-H···O4 2.11 Å	0.38
3	C1-C2-C3-O4 -60°; C2-C3-O4-H17 -160°; C2-C3-C5-O6 -84°; C3-C5-O6-H19 -25°; C3-C5-C7-F8 56°; hydrogen bond O6-H···O4 2.04 Å	1.15
4	C1-C2-C3-O4 58°; C2-C3-O4-H17 176°; C2-C3-C5-O6 -178°; C3-C5-O6-H19 172°; C3-C5-C7-F8 47°	1.30
5	C1-C2-C3-O4 -61°; C2-C3-O4-H17 178°; C2-C3-C5-O6 -179°; C3-C5-O6-H19 172°; C3-C5-C7-F8 -74°	1.57

CC[C@@H](O)[C@@H](O)C(F)F

conformer	shape	relative energy (kcal/mol)
1	C1-C2-C3-O4 63°; C2-C3-O4-H16 57°; C2-C3-C5-O6 -174°; C3-C5-O6-H18 32°; C3-C5-C7-F8 -44°; hydrogen bond O6-H···O4 2.09 Å	0.00
2	C1-C2-C3-O4 64°; C2-C3-O4-H16 -64°; C2-C3-C5-O6 59°; C3-C5-O6-H18 171°; C3-C5-C7-F8 -58°	0.77
3	C1-C2-C3-O4 -62°; C2-C3-O4-H16 -62°; C2-C3-C5-O6 55°; C3-C5-O6-H18 171°; C3-C5-C7-F8 -176°	1.12
4	C1-C2-C3-O4 65°; C2-C3-O4-H16 61°; C2-C3-C5-O6 -174°; C3-C5-O6-H18 35°; C3-C5-C7-F8 -57°; hydrogen bond O6-H···O4 2.14 Å	1.52
5	C1-C2-C3-O4 61°; C2-C3-O4-H16 -179°; C2-C3-C5-O6 52°; C3-C5-O6-H18 62°; C3-C5-C7-F8 -61°	2.05

CC[C@@H](O)[C@@H](O)C1CC1

conformer	shape	relative energy (kcal/mol)
1	C1-C2-C3-O4 64°; C2-C3-O4-H16 175°; C2-C3-C5-O6 -180°; C3-C5-O6-H18 162°; C3-C5-C7-C8 97°; hydrogen bond O4-H···O6 2.23 Å	0.00
2	C1-C2-C3-O4 59°; C2-C3-O4-H16 -51°; C2-C3-C5-O6 -64°; C3-C5-O6-H18 -48°; C3-C5-C7-C8 81°; hydrogen bond O6-H···O4 2.22 Å	1.71
3	C1-C2-C3-O4 58°; C2-C3-O4-H16 74°; C2-C3-C5-O6 -63°; C3-C5-O6-H18 -150°; C3-C5-C7-C8 -162°	2.46
4	C1-C2-C3-O4 -63°; C2-C3-O4-H16 87°; C2-C3-C5-O6 -75°; C3-C5-O6-H18 -176°; C3-C5-C7-C8 83°; hydrogen bond O4-H···O6 2.14 Å	2.73
5	C1-C2-C3-O4 63°; C2-C3-O4-H16 174°; C2-C3-C5-O6 -177°; C3-C5-O6-H18 -173°; C3-C5-C7-C8 -152°	2.90